**Electron affinities of radicals (calculated, isolated molecules, 298.15 K, from a machine-learned potential, ±2 kJ/mol)**

radical: anion | electron affinity (kJ/mol)
- C=CS(=O)(=O)[CH]Cc1ccc(C(F)(F)F)cc1: C=CS(=O)(=O)[CH-]Cc1ccc(C(F)(F)F)cc1 | 243
- C=CS(=O)(=O)[CH]Cc1ccc(C)cc1: C=CS(=O)(=O)[CH-]Cc1ccc(C)cc1 | 215
- C=CS(=O)(=O)[CH]Cc1ccc(Cl)cc1: C=CS(=O)(=O)[CH-]Cc1ccc(Cl)cc1 | 234
- C=CS(=O)(=O)[CH]Cc1ccc(F)cc1: C=CS(=O)(=O)[CH-]Cc1ccc(F)cc1 | 229
- C=CS(=O)(=O)[CH]Cc1ccc(N)cc1: C=CS(=O)(=O)[CH-]Cc1ccc(N)cc1 | 210
- C=CS(=O)(=O)CCc1ccc([NH])cc1: C=CS(=O)(=O)CCc1ccc([NH-])cc1 | 198
- C=CS(=O)(=O)[CH]Cc1ccc([N+](=O)[O-])cc1: C=CS(=O)(=O)[CH-]Cc1ccc([N+](=O)[O-])cc1 | 256
- C=C(C)C[CH]S(C)=O: C=C(C)C[CH-]S(C)=O | 162
- [CH2]S(=O)CCC(=C)C: C=C(C)CCS([CH2-])=O | 174
- [CH2]C(=O)NCCS(C)=O: [CH2-]C(=O)NCCS(C)=O | 183
- CC(=O)[N]CCS(C)=O: CC(=O)[N-]CCS(C)=O | 307
- CC(=O)NC[CH]S(C)=O: CC(=O)NC[CH-]S(C)=O | 207
- [CH2]S(=O)CCNC(C)=O: [CH2-]S(=O)CCNC(C)=O | 221